Tautomeric equilibria, computed (isolated molecules, 298.15 K, ±2 kJ/mol):

| tautomer A | tautomer B | ΔH (A to B) (kJ/mol) | ΔG (A to B) (kJ/mol) |
| --- | --- | --- | --- |
| NC(=C(O)NCC(F)(F)F)C(F)(F)F | NC(C(=O)NCC(F)(F)F)C(F)(F)F | -73 | -75 |
| N=C(C(O)NCC(F)(F)F)C(F)(F)F | NC(C(=O)NCC(F)(F)F)C(F)(F)F | -110 | -110 |
| NC(C(O)=NCC(F)(F)F)C(F)(F)F | NC(C(=O)NCC(F)(F)F)C(F)(F)F | -53 | -53 |
| CC(O)=NCC(C)(C)Cl | CC(=O)NCC(C)(C)Cl | -58 | -59 |
| C=C(O)NCC(C)(C)Cl | CC(=O)NCC(C)(C)Cl | -108 | -111 |
| C=Cc1cc(OC(=C)O)no1 | C=Cc1cc(OC(C)=O)no1 | -95 | -99 |